Calculated proton affinities of CC(C)c1ncc(-c2ccccc2)cn1 (gas phase, 298.15 K, machine-learned potential, ±0.6 kcal/mol)

| ion formed | atom | proton affinity (kcal/mol) |
| --- | --- | --- |
| CC(C)c1ncc(-c2ccccc2)c[nH+]1 | N | 224.6 |